Conformers, computed (isolated molecules, atoms numbered as in the SMILES, hydrogens last, machine-learned potential, ±0.4 kJ/mol)

C=C[C@H](C[C@H](C=C)C1CC1)SC

conformer,shape,ΔE (kJ/mol)
1,C1-C2-C3-C4 -130°; C2-C3-C4-C5 58°; C3-C4-C5-C6 -178°; C4-C5-C6-C7 119°; C4-C5-C8-C9 149°,0.00
2,C1-C2-C3-C4 -136°; C2-C3-C4-C5 73°; C3-C4-C5-C6 -72°; C4-C5-C6-C7 128°; C4-C5-C8-C9 -82°,4.05
3,C1-C2-C3-C4 -131°; C2-C3-C4-C5 67°; C3-C4-C5-C6 -173°; C4-C5-C6-C7 118°; C4-C5-C8-C9 -94°,4.05
4,C1-C2-C3-C4 -127°; C2-C3-C4-C5 74°; C3-C4-C5-C6 -153°; C4-C5-C6-C7 118°; C4-C5-C8-C9 57°,4.95
5,C1-C2-C3-C4 18°; C2-C3-C4-C5 66°; C3-C4-C5-C6 -175°; C4-C5-C6-C7 121°; C4-C5-C8-C9 152°,6.63

C=C[C@H](C[C@H](C=C)C1CC1)c1ccc(N)cc1

conformer,shape,ΔE (kJ/mol)
1,C1-C2-C3-C4 3°; C2-C3-C4-C5 177°; C3-C4-C5-C6 -64°; C4-C5-C6-C7 122°; C4-C5-C8-C9 -154°,0.00
2,C1-C2-C3-C4 3°; C2-C3-C4-C5 176°; C3-C4-C5-C6 -66°; C4-C5-C6-C7 123°; C4-C5-C8-C9 -154°,0.21
3,C1-C2-C3-C4 3°; C2-C3-C4-C5 176°; C3-C4-C5-C6 -63°; C4-C5-C6-C7 129°; C4-C5-C8-C9 89°,4.79
4,C1-C2-C3-C4 -128°; C2-C3-C4-C5 65°; C3-C4-C5-C6 -173°; C4-C5-C6-C7 118°; C4-C5-C8-C9 -95°,7.77
5,C1-C2-C3-C4 128°; C2-C3-C4-C5 65°; C3-C4-C5-C6 -178°; C4-C5-C6-C7 116°; C4-C5-C8-C9 -165°,10.79

C=C[C@@H](C[C@H](C=C)C1CCC1)C(C)C

conformer,shape,ΔE (kJ/mol)
1,C1-C2-C3-C4 121°; C2-C3-C4-C5 -67°; C3-C4-C5-C6 -63°; C4-C5-C6-C7 122°; C4-C5-C8-C9 -66°,0.00
2,C1-C2-C3-C4 123°; C2-C3-C4-C5 -67°; C3-C4-C5-C6 -64°; C4-C5-C6-C7 122°; C4-C5-C8-C9 -66°,2.32
3,C1-C2-C3-C4 121°; C2-C3-C4-C5 -67°; C3-C4-C5-C6 -64°; C4-C5-C6-C7 123°; C4-C5-C8-C9 67°,5.28
4,C1-C2-C3-C4 122°; C2-C3-C4-C5 -68°; C3-C4-C5-C6 -72°; C4-C5-C6-C7 -12°; C4-C5-C8-C9 -170°,7.12
5,C1-C2-C3-C4 118°; C2-C3-C4-C5 -60°; C3-C4-C5-C6 -65°; C4-C5-C6-C7 122°; C4-C5-C8-C9 52°,9.02

C=C[C@H](C[C@H](C=C)C(C)C)C1CCC1

conformer,shape,ΔE (kJ/mol)
1,C1-C2-C3-C4 -120°; C2-C3-C4-C5 165°; C3-C4-C5-C6 -62°; C4-C5-C6-C7 123°; C4-C5-C8-C9 -58°,0.00
2,C1-C2-C3-C4 18°; C2-C3-C4-C5 64°; C3-C4-C5-C6 178°; C4-C5-C6-C7 117°; C4-C5-C8-C9 -176°,0.71
3,C1-C2-C3-C4 -119°; C2-C3-C4-C5 165°; C3-C4-C5-C6 -71°; C4-C5-C6-C7 119°; C4-C5-C8-C9 -72°,1.95
4,C1-C2-C3-C4 -119°; C2-C3-C4-C5 165°; C3-C4-C5-C6 -68°; C4-C5-C6-C7 -15°; C4-C5-C8-C9 62°,3.64
5,C1-C2-C3-C4 -110°; C2-C3-C4-C5 -54°; C3-C4-C5-C6 -73°; C4-C5-C6-C7 134°; C4-C5-C8-C9 -170°,4.11

C=C[C@@H](C[C@H](C=C)C1CCC1)NC(C)=O

conformer,shape,ΔE (kJ/mol)
1,C1-C2-C3-C4 -11°; C2-C3-C4-C5 -71°; C3-C4-C5-C6 -59°; C4-C5-C6-C7 129°; C4-C5-C8-C9 -171°,0.00
2,C1-C2-C3-C4 -14°; C2-C3-C4-C5 -69°; C3-C4-C5-C6 -69°; C4-C5-C6-C7 -10°; C4-C5-C8-C9 -171°,1.56
3,C1-C2-C3-C4 -1°; C2-C3-C4-C5 -176°; C3-C4-C5-C6 -169°; C4-C5-C6-C7 121°; C4-C5-C8-C9 63°,3.47
4,C1-C2-C3-C4 -1°; C2-C3-C4-C5 -177°; C3-C4-C5-C6 -87°; C4-C5-C6-C7 -16°; C4-C5-C8-C9 -66°,7.72
5,C1-C2-C3-C4 113°; C2-C3-C4-C5 178°; C3-C4-C5-C6 180°; C4-C5-C6-C7 116°; C4-C5-C8-C9 173°,9.26

C=C[C@@H](C[C@H](C=C)C1CCC1)OC

conformer,shape,ΔE (kJ/mol)
1,C1-C2-C3-C4 120°; C2-C3-C4-C5 -63°; C3-C4-C5-C6 -62°; C4-C5-C6-C7 124°; C4-C5-C8-C9 -171°,0.00
2,C1-C2-C3-C4 118°; C2-C3-C4-C5 -68°; C3-C4-C5-C6 -72°; C4-C5-C6-C7 -10°; C4-C5-C8-C9 -66°,5.30
3,C1-C2-C3-C4 117°; C2-C3-C4-C5 176°; C3-C4-C5-C6 180°; C4-C5-C6-C7 117°; C4-C5-C8-C9 61°,6.49
4,C1-C2-C3-C4 -111°; C2-C3-C4-C5 -157°; C3-C4-C5-C6 -54°; C4-C5-C6-C7 123°; C4-C5-C8-C9 -71°,11.11
5,C1-C2-C3-C4 130°; C2-C3-C4-C5 -66°; C3-C4-C5-C6 75°; C4-C5-C6-C7 113°; C4-C5-C8-C9 -164°,11.45